# Vibrations (calculated, gas phase, harmonic)

## C=C[C@@H](OC/C=C\C1CCC1)C(C)=O, C12H18O2

Vibrational wavenumbers, cm⁻¹: 26, 43, 51, 66, 82, 107, 118, 128, 165, 183, 212, 262, 270, 330, 372, 395, 470, 507, 524, 554, 574, 619, 646, 662, 770, 792, 802, 823, 914, 938, 940, 952, 954, 964, 976, 1002, 1012, 1014, 1023, 1042, 1050, 1064, 1092, 1107, 1161, 1191, 1208, 1240, 1250, 1254, 1258, 1274, 1282, 1286, 1289, 1310, 1321, 1346, 1368, 1395, 1397, 1444, 1454, 1467, 1479, 1482, 1492, 1510, 1516, 1688, 1701, 1768, 3028, 3033, 3052, 3052, 3055, 3071, 3085, 3106, 3116, 3124, 3124, 3125, 3137, 3158, 3166, 3166, 3175, 3257
Zero-point energy: 7.529 eV
Entropy at 298.15 K (vibrations below 60 cm^-1 counted as 60): 523.5 J/(mol K)
Rotational constants (GHz): 1.064, 0.421, 0.368

## C=C[C@@H](OC/C=C/C1CCC1)S(C)(=O)=O, C11H18O3S

Vibrational wavenumbers, cm⁻¹: 18, 22, 46, 67, 84, 101, 103, 142, 163, 184, 189, 222, 236, 250, 308, 329, 337, 393, 421, 437, 459, 519, 528, 585, 645, 651, 715, 781, 799, 833, 873, 913, 939, 950, 952, 964, 970, 977, 992, 996, 997, 1020, 1030, 1042, 1082, 1093, 1144, 1147, 1190, 1201, 1206, 1232, 1250, 1258, 1258, 1265, 1272, 1284, 1305, 1316, 1330, 1342, 1350, 1367, 1390, 1432, 1448, 1454, 1466, 1482, 1492, 1517, 1519, 1688, 1725, 3006, 3021, 3055, 3055, 3063, 3067, 3070, 3086, 3116, 3118, 3121, 3135, 3156, 3161, 3174, 3185, 3192, 3258
Zero-point energy: 7.546 eV
Entropy at 298.15 K (vibrations below 60 cm^-1 counted as 60): 552.8 J/(mol K)
Rotational constants (GHz): 1.252, 0.189, 0.175

## C=C[C@@H](OC/C=C/[C@@H]1CO1)C(=O)O, C9H12O4

Vibrational wavenumbers, cm⁻¹: 34, 38, 59, 69, 110, 116, 130, 197, 205, 247, 274, 350, 390, 417, 446, 469, 557, 605, 639, 674, 704, 751, 792, 845, 874, 927, 934, 953, 962, 978, 998, 1002, 1025, 1058, 1097, 1123, 1157, 1164, 1170, 1199, 1236, 1265, 1278, 1285, 1311, 1315, 1322, 1370, 1395, 1417, 1438, 1444, 1501, 1530, 1693, 1730, 1848, 3024, 3033, 3083, 3111, 3139, 3147, 3159, 3172, 3190, 3208, 3254, 3684
Zero-point energy: 5.475 eV
Entropy at 298.15 K (vibrations below 60 cm^-1 counted as 60): 488.4 J/(mol K)
Rotational constants (GHz): 1.251, 0.443, 0.364

## C=C[C@@H](OC/C=C/[C@H]1CO1)C(=O)O, C9H12O4

Vibrational wavenumbers, cm⁻¹: 36, 41, 65, 76, 107, 116, 133, 199, 204, 241, 271, 347, 377, 416, 448, 497, 562, 591, 646, 679, 710, 750, 792, 845, 873, 919, 932, 956, 962, 976, 1001, 1012, 1027, 1060, 1098, 1128, 1156, 1164, 1167, 1199, 1223, 1266, 1278, 1283, 1307, 1317, 1325, 1370, 1384, 1418, 1439, 1446, 1500, 1528, 1692, 1730, 1848, 3003, 3050, 3081, 3110, 3138, 3148, 3162, 3173, 3186, 3206, 3258, 3690
Zero-point energy: 5.476 eV
Entropy at 298.15 K (vibrations below 60 cm^-1 counted as 60): 487.4 J/(mol K)
Rotational constants (GHz): 1.437, 0.390, 0.356

## C=C[C@@H](OC/C=C/[C@@H]1CO1)C1CC1, C11H16O2

Vibrational wavenumbers, cm⁻¹: 21, 34, 55, 86, 107, 126, 136, 168, 188, 245, 270, 332, 348, 405, 423, 453, 468, 558, 612, 662, 780, 812, 834, 851, 865, 890, 906, 940, 947, 953, 986, 993, 1008, 1019, 1029, 1051, 1072, 1076, 1097, 1108, 1136, 1149, 1160, 1169, 1200, 1201, 1215, 1222, 1262, 1277, 1302, 1315, 1319, 1324, 1375, 1392, 1433, 1442, 1445, 1475, 1502, 1518, 1529, 1691, 1724, 2980, 3023, 3090, 3108, 3138, 3141, 3146, 3146, 3149, 3152, 3161, 3172, 3204, 3228, 3241, 3246
Zero-point energy: 6.758 eV
Entropy at 298.15 K (vibrations below 60 cm^-1 counted as 60): 493.9 J/(mol K)
Rotational constants (GHz): 1.110, 0.394, 0.340

## C=C[C@@H](OC/C=C\[C@@H]1CO1)C1CC1, C11H16O2

Vibrational wavenumbers, cm⁻¹: 17, 30, 56, 77, 81, 104, 112, 169, 218, 243, 286, 316, 338, 363, 426, 466, 523, 574, 651, 685, 757, 793, 816, 845, 847, 852, 920, 946, 949, 957, 990, 1002, 1013, 1023, 1039, 1051, 1062, 1085, 1096, 1128, 1138, 1158, 1162, 1171, 1173, 1188, 1209, 1234, 1258, 1276, 1293, 1307, 1327, 1345, 1364, 1408, 1423, 1462, 1464, 1475, 1513, 1519, 1528, 1690, 1721, 2971, 2974, 3057, 3108, 3138, 3151, 3154, 3157, 3158, 3163, 3169, 3180, 3204, 3233, 3240, 3252
Zero-point energy: 6.758 eV
Entropy at 298.15 K (vibrations below 60 cm^-1 counted as 60): 499.1 J/(mol K)
Rotational constants (GHz): 1.439, 0.331, 0.293